**Computed bond strengths (isolated molecules, 298.15 K, some bonds left out, ±2 kJ/mol)**

**O=CC1(COC2CCCC2)CC1**

bond: radicals formed, bond dissociation enthalpy (kJ/mol)
- C-O: [CH2]C1(C=O)CC1 + [O]C1CCCC1, 344
- C-O: [O]CC1(C=O)CC1 + [CH]1CCCC1, 349
- C-H: O=[C]C1(COC2CCCC2)CC1 + hydrogen atom ([H]), 376
- C-C: O=C[C]1CC1 + [CH2]OC1CCCC1, 388
- C-H: O=CC1([CH]OC2CCCC2)CC1 + hydrogen atom ([H]), 392
- C-H: O=CC1(CO[C]2CCCC2)CC1 + hydrogen atom ([H]), 397
- C-C: formyl radical ([CH]=O) + C1CCC(OC[C]2CC2)C1, 398
- C-H: O=CC1(COC2C[CH]CC2)CC1 + hydrogen atom ([H]), 404
- C-H: O=CC1(COC2[CH]CCC2)CC1 + hydrogen atom ([H]), 409
- C-H: O=CC1(COC2CCCC2)[CH]C1 + hydrogen atom ([H]), 457

**O=CC1(Cl)CCCC1**

- C-Cl: O=C[C]1CCCC1 + chlorine atom ([Cl]), 299
- C-C: formyl radical ([CH]=O) + Cl[C]1CCCC1, 328
- C-H: O=[C]C1(Cl)CCCC1 + hydrogen atom ([H]), 383
- C-H: O=CC1(Cl)[CH]CCC1 + hydrogen atom ([H]), 399
- C-H: O=CC1(Cl)C[CH]CC1 + hydrogen atom ([H]), 406

**O=CC1(O)CCCCO1**

- C-C: formyl radical ([CH]=O) + O[C]1CCCCO1, 331
- C-H: O=[C]C1(O)CCCCO1 + hydrogen atom ([H]), 384
- C-H: O=CC1(O)CCC[CH]O1 + hydrogen atom ([H]), 409
- C-H: O=CC1(O)C[CH]CCO1 + hydrogen atom ([H]), 418
- C-H: O=CC1(O)CC[CH]CO1 + hydrogen atom ([H]), 420
- C-H: O=CC1(O)[CH]CCCO1 + hydrogen atom ([H]), 424
- O-H: [O]C1(C=O)CCCCO1 + hydrogen atom ([H]), 446

**O=CC1(O)CCOC1**

- C-C: formyl radical ([CH]=O) + O[C]1CCOC1, 347
- C-O: O=C[C]1CCOC1 + hydroxyl radical ([OH]), 366
- C-H: O=[C]C1(O)CCOC1 + hydrogen atom ([H]), 386
- C-H: O=CC1(O)[CH]OCC1 + hydrogen atom ([H]), 390
- C-H: O=CC1(O)C[CH]OC1 + hydrogen atom ([H]), 397
- C-H: O=CC1(O)[CH]COC1 + hydrogen atom ([H]), 414
- O-H: [O]C1(C=O)CCOC1 + hydrogen atom ([H]), 451